**Computed electron affinities of radicals (isolated molecules, 298.15 K, machine-learned potential, ±0.5 kcal/mol)**

radical	anion	electron affinity (kcal/mol)
CC(=N[O])c1ccc(F)cc1	CC(=N[O-])c1ccc(F)cc1	45.3
CCC1([S])Nc2[nH]ncc21	CCC1([S-])Nc2[nH]ncc21	60.3
CCC1(S)[N]c2[nH]ncc21	CCC1(S)[N-]c2[nH]ncc21	40.9
CCC1(S)NC2=C1C=N[N]2	CCC1(S)Nc2[n-]ncc21	62.6
[C]#Cc1cccc(OC)c1	[C-]#Cc1cccc(OC)c1	73.4
CC(C)(C)c1cc(C([NH])=O)on1	CC(C)(C)c1cc(C([NH-])=O)on1	78.0